Conformers (calculated, isolated molecules, atoms numbered as in the SMILES, hydrogens last, machine-learned potential, ±0.4 kJ/mol)

**O=C(C1CCC1)[C@@H]1CCS[C@H]2SCCC[C@H]2S1**

conformer,shape,relative energy (kJ/mol)
1,O1-C2-C3-C4 60°; O1-C2-C7-C8 14°; S10 on C11 axial; S17 on C16 equatorial,0.00
2,O1-C2-C3-C4 -94°; O1-C2-C7-C8 34°; S10 on C11 axial; S17 on C16 equatorial,9.87
3,O1-C2-C3-C4 18°; O1-C2-C7-C8 29°; S10 on C11 equatorial; S17 on C16 axial,11.51
4,O1-C2-C3-C4 -34°; O1-C2-C7-C8 4°; S10 on C11 axial; S17 on C16 equatorial,11.61
5,O1-C2-C3-C4 112°; O1-C2-C7-C8 41°; S10 on C11 equatorial; S17 on C16 axial,15.78

**C=C[C@@H](N/C=C/OC(C)=O)c1ccc(Cl)cc1**

conformer,shape,relative energy (kJ/mol)
1,C1-C2-C3-N4 -126°; C2-C3-N4-C5 -173°; C3-N4-C5-C6 9°; C5-C6-O7-C8 -179°; C6-O7-C8-C9 -179°,0.00
2,C1-C2-C3-N4 123°; C2-C3-N4-C5 -66°; C3-N4-C5-C6 -136°; C5-C6-O7-C8 -176°; C6-O7-C8-C9 179°,2.97
3,C1-C2-C3-N4 120°; C2-C3-N4-C5 -66°; C3-N4-C5-C6 -14°; C5-C6-O7-C8 -177°; C6-O7-C8-C9 179°,3.09
4,C1-C2-C3-N4 -11°; C2-C3-N4-C5 -176°; C3-N4-C5-C6 132°; C5-C6-O7-C8 173°; C6-O7-C8-C9 -179°,3.38
5,C1-C2-C3-N4 118°; C2-C3-N4-C5 -164°; C3-N4-C5-C6 -14°; C5-C6-O7-C8 -37°; C6-O7-C8-C9 -176°,8.95

**C=C[C@@H](CCl)C[C@@H](C=C)P(C)C**

conformer,shape,relative energy (kJ/mol)
1,C1-C2-C3-C4 117°; C2-C3-C4-Cl5 63°; C2-C3-C6-C7 64°; C3-C6-C7-C8 62°; C6-C7-C8-C9 -126°,0.00
2,C1-C2-C3-C4 119°; C2-C3-C4-Cl5 64°; C2-C3-C6-C7 66°; C3-C6-C7-C8 64°; C6-C7-C8-C9 -131°,1.69
3,C1-C2-C3-C4 117°; C2-C3-C4-Cl5 68°; C2-C3-C6-C7 -175°; C3-C6-C7-C8 180°; C6-C7-C8-C9 -131°,3.82
4,C1-C2-C3-C4 115°; C2-C3-C4-Cl5 -173°; C2-C3-C6-C7 67°; C3-C6-C7-C8 68°; C6-C7-C8-C9 21°,5.14
5,C1-C2-C3-C4 118°; C2-C3-C4-Cl5 64°; C2-C3-C6-C7 63°; C3-C6-C7-C8 65°; C6-C7-C8-C9 26°,5.49

**CSc1cccnc1O**

conformer,shape,relative energy (kJ/mol)
1,C1-S2-C3-C4 123°; N7-C8-O9-H16 2°,0.00
2,C1-S2-C3-C4 96°; N7-C8-O9-H16 174°,5.20